# Computed bond strengths (gas phase, 298.15 K, ±2 kJ/mol)

## COC1CC(S)CCC1C

| bond | radicals formed | bond dissociation enthalpy (kJ/mol) |
| --- | --- | --- |
| C-S | COC1C[CH]CCC1C + sulfanyl radical, [SH] | 313 |
| C-O | methyl radical, [CH3] + CC1CCC(S)CC1[O] | 349 |
| C-O | methoxy radical, C[O] + CC1[CH]CC(S)CC1 | 361 |
| S-H | COC1CC([S])CCC1C + hydrogen atom, [H] | 366 |
| C-C | COC1[CH]CCC(S)C1 + methyl radical, [CH3] | 374 |
| C-H | COC1C[C](S)CCC1C + hydrogen atom, [H] | 389 |
| C-H | [CH2]OC1CC(S)CCC1C + hydrogen atom, [H] | 399 |
| C-H | CO[C]1CC(S)CCC1C + hydrogen atom, [H] | 399 |
| C-H | COC1CC(S)CC[C]1C + hydrogen atom, [H] | 410 |
| C-H | COC1CC(S)[CH]CC1C + hydrogen atom, [H] | 412 |
| C-H | COC1[CH]C(S)CCC1C + hydrogen atom, [H] | 413 |
| C-H | COC1CC(S)C[CH]C1C + hydrogen atom, [H] | 414 |
| C-H | [CH2]C1CCC(S)CC1OC + hydrogen atom, [H] | 427 |

## COC1CCC(C#N)CC1C

| bond | radicals formed | bond dissociation enthalpy (kJ/mol) |
| --- | --- | --- |
| C-O | methyl radical, [CH3] + CC1CC(C#N)CCC1[O] | 352 |
| C-O | methoxy radical, C[O] + CC1[CH]CCC(C#N)C1 | 364 |
| C-C | COC1[CH]CC(C#N)CC1 + methyl radical, [CH3] | 379 |
| C-H | COC1CC[C](C#N)CC1C + hydrogen atom, [H] | 379 |
| C-H | [CH2]OC1CCC(C#N)CC1C + hydrogen atom, [H] | 401 |
| C-H | CO[C]1CCC(C#N)CC1C + hydrogen atom, [H] | 402 |
| C-H | COC1CCC(C#N)C[C]1C + hydrogen atom, [H] | 413 |
| C-H | COC1[CH]CC(C#N)CC1C + hydrogen atom, [H] | 419 |
| C-H | COC1C[CH]C(C#N)CC1C + hydrogen atom, [H] | 421 |
| C-H | COC1CCC(C#N)[CH]C1C + hydrogen atom, [H] | 421 |
| C-H | [CH2]C1CC(C#N)CCC1OC + hydrogen atom, [H] | 427 |
| C-C | COC1CC[CH]CC1C + [C]#N | 506 |

## COC1CCC(C(C)C)C(O)C1

| bond | radicals formed | bond dissociation enthalpy (kJ/mol) |
| --- | --- | --- |
| C-O | methyl radical, [CH3] + CC(C)C1CCC([O])CC1O | 353 |
| C-C | C[CH]C1CCC(OC)CC1O + methyl radical, [CH3] | 362 |
| C-C | COC1CC[CH]C(O)C1 + isopropyl radical, C[CH]C | 362 |
| C-O | methoxy radical, C[O] + CC(C)C1CC[CH]CC1O | 364 |
| C-H | COC1CCC(C(C)C)[C](O)C1 + hydrogen atom, [H] | 398 |
| C-H | CO[C]1CCC(C(C)C)C(O)C1 + hydrogen atom, [H] | 399 |
| C-O | COC1C[CH]C(C(C)C)CC1 + hydroxyl radical, [OH] | 400 |
| C-H | [CH2]OC1CCC(C(C)C)C(O)C1 + hydrogen atom, [H] | 403 |
| C-H | COC1CCC([C](C)C)C(O)C1 + hydrogen atom, [H] | 404 |
| C-H | COC1CC[C](C(C)C)C(O)C1 + hydrogen atom, [H] | 406 |
| C-H | COC1C[CH]C(C(C)C)C(O)C1 + hydrogen atom, [H] | 415 |
| C-H | COC1[CH]CC(C(C)C)C(O)C1 + hydrogen atom, [H] | 422 |
| C-H | COC1[CH]C(O)C(C(C)C)CC1 + hydrogen atom, [H] | 423 |
| C-H | [CH2]C(C)C1CCC(OC)CC1O + hydrogen atom, [H] | 427 |
| O-H | COC1CCC(C(C)C)C([O])C1 + hydrogen atom, [H] | 444 |

## COC1CCC(C(N)=O)C(SC)C1

| bond | radicals formed | bond dissociation enthalpy (kJ/mol) |
| --- | --- | --- |
| C-S | COC1C[CH]C(C(N)=O)CC1 + C[S] | 308 |
| C-S | COC1CCC(C(N)=O)C([S])C1 + methyl radical, [CH3] | 310 |
| C-O | methyl radical, [CH3] + CSC1CC([O])CCC1C(N)=O | 351 |
| C-C | COC1CC[CH]C(SC)C1 + N[C]=O | 361 |
| C-O | methoxy radical, C[O] + CSC1C[CH]CCC1C(N)=O | 362 |
| C-H | COC1CCC(C(N)=O)[C](SC)C1 + hydrogen atom, [H] | 384 |
| C-H | COC1CC[C](C(N)=O)C(SC)C1 + hydrogen atom, [H] | 385 |
| C-H | [CH2]SC1CC(OC)CCC1C(N)=O + hydrogen atom, [H] | 392 |
| C-H | CO[C]1CCC(C(N)=O)C(SC)C1 + hydrogen atom, [H] | 398 |
| C-H | [CH2]OC1CCC(C(N)=O)C(SC)C1 + hydrogen atom, [H] | 401 |
| C-H | COC1C[CH]C(C(N)=O)C(SC)C1 + hydrogen atom, [H] | 416 |
| C-N | COC1CCC([C]=O)C(SC)C1 + amino radical, [NH2] | 417 |
| C-H | COC1[CH]CC(C(N)=O)C(SC)C1 + hydrogen atom, [H] | 419 |
| C-H | COC1[CH]C(SC)C(C(N)=O)CC1 + hydrogen atom, [H] | 420 |
| N-H | COC1CCC(C([NH])=O)C(SC)C1 + hydrogen atom, [H] | 463 |